**Geometry of O=C(N[C@@H]1C[C@@H](S(=O)(=O)Nc2ccccc2)CO1)C1CCCCC1, C17H24N2O4S (calculated, isolated molecules, Å, at the energy minimum)**

Rotational constants (GHz): 0.314, 0.133, 0.102

48
O=C(N[C@@H]1C[C@@H](S(=O)(=O)Nc2ccccc2)CO1)C1CCCCC1 C17H24N2O4S
H -0.4974 -1.8868 3.2983
C -3.0491 1.1650 -4.6617
H -0.8893 0.6791 -1.4900
C 0.8940 -0.4163 1.4396
H 1.4350 -0.3536 3.5162
H -0.1463 2.9324 4.4571
H 0.2635 -1.1614 -1.5953
C -3.6479 1.1634 -3.4059
H -1.4741 1.3905 5.9070
C 1.8112 -2.6519 -1.7166
O 2.4369 -0.8010 -4.3126
C 0.5895 -0.0669 2.8812
H -2.0792 1.4024 4.2588
C -1.2295 1.1091 4.8821
H 2.7587 -0.9872 1.9876
H 3.1142 -0.1791 -1.9218
C 0.3897 1.4489 2.9908
H -1.2108 0.9287 -5.7549
H -1.4755 -0.5702 2.6715
H -3.6488 1.3066 -5.5494
H 1.8182 0.5787 -0.9749
C -2.8702 0.9748 -2.2692
N 0.5102 0.5995 -3.7438
C -1.6800 0.9626 -4.7809
S 1.1321 -0.9348 -3.7389
H -0.2374 -0.7060 5.4648
C -1.0322 -0.3993 4.7779
H 0.9556 1.1135 -4.4926
H -3.3284 0.9742 -1.2904
O 2.2452 -2.5597 -0.3636
H -0.4087 1.7327 2.3007
C -1.4948 0.8000 -2.3783
C 2.2524 -0.3660 -1.2824
H 1.2950 1.9679 2.6693
C 0.0143 1.8545 4.4112
O 0.0533 -0.3011 0.5617
C 1.2629 -1.2608 -2.0112
C -0.6597 -0.8091 3.3571
H 1.0609 -3.4333 -1.7795
C -0.9053 0.7859 -3.6386
H 2.6483 -2.8919 -2.3787
H 0.8465 1.6291 5.0852
H -1.9368 -0.9234 5.0887
H 3.7680 -1.2367 0.0119
N 2.1780 -0.8015 1.1900
H -4.7148 1.3079 -3.3155
O 0.2006 -1.8762 -4.2737
C 2.6819 -1.2331 -0.0883